Bond strengths of C1=NC1Cc1ccccc1, computed (isolated molecules, 298.15 K, some bonds left out, ±0.02 eV)

| bond | radicals formed | bond dissociation enthalpy (eV) |
| --- | --- | --- |
| C-C | [CH]1C=N1 + [CH2]c1ccccc1 (benzyl radical) | 3.549 |
| C-H | [CH](c1ccccc1)C1C=N1 + [H] (hydrogen atom) | 3.662 |
| C-H | [C]1=NC1Cc1ccccc1 + [H] (hydrogen atom) | 4.258 |
| C-H | C1=N[C]1Cc1ccccc1 + [H] (hydrogen atom) | 4.436 |
| C-H | [c]1ccccc1CC1C=N1 + [H] (hydrogen atom) | 4.876 |
| C-H | [c]1cccc(CC2C=N2)c1 + [H] (hydrogen atom) | 4.876 |
| C-H | [c]1ccc(CC2C=N2)cc1 + [H] (hydrogen atom) | 4.891 |